**Proton affinities (computed, isolated molecules, 298.15 K, machine-learned potential, ±0.5 kcal/mol)**

CCCC(=O)OCCN:

ion formed: atom, proton affinity (kcal/mol)
CCCC(=O)OCC[NH3+]: N, 225.9

C#CCC=C=O:

C#CCC=C=[OH+]: O, 163.8

NCc1coc(CN)n1:

NCc1coc(CN)[nH+]1: N, 228.3
NCc1nc(C[NH3+])co1: N, 222.6
NCc1coc(C[NH3+])n1: N, 218.2

CS(=O)(=O)c1conn1:

CS(=O)(=[OH+])c1conn1: O, 184.2
CS(=O)(=O)c1con[nH+]1: N, 183.7
CS(=O)(=O)c1co[nH+]n1: N, 175.2

[SiH3]CC=S:

[SiH3]CC=[SH+]: S, 200.1

CSC1CNC1=O:

CSC1CNC1=[OH+]: O, 205.8
C[SH+]C1CNC1=O: S, 196.5